**Reaction thermochemistry (computed, isolated molecules, 298.15 K, machine-learned potential, ±0.03 eV)**

{"reaction": "CCC[SiH2]N(C)C + ClCl ⇌ CN(C)[SiH2]CCCCl + Cl", "delta_h_ev": -1.270, "delta_g_ev": -1.245}
{"reaction": "O=P(O)(O)OC=CCc1ccccc1 + [H][H] ⇌ O=P(O)(O)OCCCc1ccccc1", "delta_h_ev": -1.253, "delta_g_ev": -0.863}
{"reaction": "CC(=O)N1CCC(S)C1 + ClCl ⇌ CC(=O)N1CC(S)CC1Cl + Cl", "delta_h_ev": -1.437, "delta_g_ev": -1.402}
{"reaction": "CC(=O)c1nc2ccc(S)cc2[nH]1 + ClCl ⇌ CC(=O)c1nc2ccc(S)c(Cl)c2[nH]1 + Cl", "delta_h_ev": -1.278, "delta_g_ev": -1.243}
{"reaction": "CCc1cc2cccc(C(C)(C)C)c2[nH]1 + ClCl ⇌ CCc1cc2ccc(Cl)c(C(C)(C)C)c2[nH]1 + Cl", "delta_h_ev": -1.007, "delta_g_ev": -0.968}
{"reaction": "C#CC1CC(=O)N(CO)C1 + [H][H] ⇌ C=CC1CC(=O)N(CO)C1", "delta_h_ev": -1.789, "delta_g_ev": -1.407}
{"reaction": "CSC=CC1CC1Br + Cl ⇌ CSC(Cl)CC1CC1Br", "delta_h_ev": -0.597, "delta_g_ev": -0.100}